## Calculated enthalpies of isomers (gas phase, 298.15 K, ±0.2 kcal/mol)

### C10H16FNO

isomer: ΔH relative to the lowest isomer listed (kcal/mol)
C[C@@H]1[C@H](F)CC[C@@H](O)CC[C@H]1C#N: 3.7
C[C@@H]1[C@@H](F)CC[C@@H](O)CC[C@@H]1C#N: 1.7
C[C@@H]1[C@H](C#N)CC[C@@H](O)CC[C@@H]1F: 2.9
C[C@@H]1[C@@H](F)CC[C@H](O)CC[C@@H]1C#N: 0.0

### C13H18ClN

CC(C)[C@@H]1C[C@H](Cl)CCc2ncccc21: 1.4
CC(C)[C@@H]1C[C@@H](Cl)CCc2ncccc21: 0.0

### C2H7ClOSi

O[SiH2]CCCl: 0.0
CO[SiH2]CCl: 16.0

### C11H13NO

CO/C(=C/c1ccncc1)C1CC1: 0.0
CO/C(=C\c1ccncc1)C1CC1: 2.4

### C9H19BO2S

C[C@@H]1CCC[C@H]([C@H](C)SB(O)O)C1: 0.0
C[C@@H]1CCC[C@@H]([C@@H](C)SB(O)O)C1: 1.8
C[C@@H]1CCC[C@@H]([C@H](C)SB(O)O)C1: 2.1
C[C@@H]1CCC[C@H]([C@@H](C)SB(O)O)C1: 2.5

### C14H29N5OSSi

CC[Si](C)(C)[C@@H]1C[C@](CO)([C@H](CCn2cnnn2)NC)CS1: 2.5
CC[Si](C)(C)[C@@H]1C[C@](CO)([C@@H](CCn2cnnn2)NC)CS1: 0.0
CC[Si](C)(C)[C@@H]1C[C@@](CO)([C@@H](CCn2cnnn2)NC)CS1: 1.9
CC[Si](C)(C)[C@@H]1C[C@@](CO)([C@H](CCn2cnnn2)NC)CS1: 2.2

### C15H19FN2O2S

C=Cc1nc(S(=O)(=O)[C@@H]2CCC[C@@H]3CC[C@@H]3C2)ncc1F: 0.0
C=Cc1nc(S(=O)(=O)[C@@H]2CCC[C@@H]3CC[C@H]3C2)ncc1F: 0.9
C=Cc1nc(S(=O)(=O)[C@@H]2CCC[C@H]3CC[C@H]3C2)ncc1F: 1.8
C=Cc1nc(S(=O)(=O)[C@@H]2CCC[C@H]3CC[C@@H]3C2)ncc1F: 1.2

### C11H18N6O3

O=CO[C@@H](CN[C@H]1CC[C@@H]2NCN[C@@H]2C1)c1nnno1: 0.0
O=CO[C@@H](CN[C@@H]1CC[C@@H]2NCN[C@H]2C1)c1nnno1: 4.0
O=CO[C@@H](CN[C@H]1CC[C@@H]2NCN[C@H]2C1)c1nnno1: 1.1
O=CO[C@@H](CN[C@@H]1CC[C@H]2NCN[C@@H]2C1)c1nnno1: 1.2